Vibrations, computed (isolated molecules, harmonic):

COc1cc(C(C)C)on1, C7H11NO2

Frequencies (harmonic, cm-1): 40, 78, 147, 153, 190, 225, 250, 277, 297, 310, 423, 435, 553, 624, 687, 731, 731, 793, 893, 938, 951, 979, 998, 1029, 1058, 1082, 1141, 1154, 1187, 1210, 1233, 1309, 1343, 1362, 1404, 1424, 1457, 1495, 1496, 1500, 1503, 1510, 1513, 1520, 1568, 1666, 3042, 3043, 3054, 3057, 3121, 3124, 3124, 3129, 3132, 3175, 3287
Zero-point energy: 4.783 eV
Entropy at 298.15 K (vibrations below 60 cm^-1 counted as 60): 415.5 J/(mol K)
Rotational constants (GHz): 3.971, 0.676, 0.662

CC[C@H]1C(=O)OC[C@H]1C(=O)OC, C8H12O4

Frequencies (harmonic, cm-1): 49, 61, 88, 116, 150, 158, 180, 198, 232, 255, 311, 332, 391, 432, 546, 585, 632, 705, 766, 786, 815, 846, 870, 946, 968, 990, 1030, 1062, 1091, 1102, 1132, 1168, 1186, 1200, 1220, 1232, 1255, 1270, 1309, 1319, 1341, 1368, 1394, 1413, 1425, 1480, 1497, 1503, 1508, 1512, 1520, 1524, 1797, 1851, 3020, 3038, 3050, 3066, 3068, 3093, 3116, 3125, 3130, 3139, 3150, 3187
Zero-point energy: 5.412 eV
Entropy at 298.15 K (vibrations below 60 cm^-1 counted as 60): 457.2 J/(mol K)
Rotational constants (GHz): 1.111, 0.889, 0.691